Isomers (calculated, isolated molecules, 298.15 K)

**C5H6Cl2O (±0.008 eV)**

isomer: relative enthalpy (eV)
C=C(Cl)CO/C=C\Cl: 0.000
C=C(Cl)CO/C=C/Cl: 0.031

**C9H9NS (±0.009 eV)**

C#CC/C=N\Cc1cccs1: 0.148
C#CC/C=N/Cc1cccs1: 0.000

**C14H13N5O4 (±0.014 eV)**

O=C(O[C@H]1C[C@@H](C(=O)Oc2ccncc2)CN1)c1cnncn1: 0.000
O=C(O[C@H]1C[C@H](C(=O)Oc2ccncc2)CN1)c1cnncn1: 0.027

**C16H23NO2S (±0.013 eV)**

O=S(=O)(c1ccccc1)[C@]12CCCCC[C@@H]1CCCN2: 0.046
O=S(=O)(c1ccccc1)[C@]12CCCCC[C@H]1CCCN2: 0.000

**C11H18N4O (±0.011 eV)**

c1n[nH]cc1O[C@H]1CNC[C@@H]2NCCC[C@@H]21: 0.132
c1n[nH]cc1O[C@H]1CNC[C@H]2NCCC[C@H]21: 0.165
c1n[nH]cc1O[C@H]1CNC[C@@H]2NCCC[C@H]21: 0.000
c1n[nH]cc1O[C@H]1CNC[C@H]2NCCC[C@@H]21: 0.246

**C4H11N3O2 (±0.018 eV)**

NCCOC(=O)C(N)N: 0.312
NCN[C@H](CN)C(=O)O: 0.129
NCNC(=O)[C@H](N)CO: 0.000

**C15H17NO2 (±0.012 eV)**

Nc1ccc([C@H](O)[C@@H](O)Cc2ccccc2)cc1: 0.006
Nc1ccc([C@H](O)[C@H](O)Cc2ccccc2)cc1: 0.000

**C11H14N6OS (±0.013 eV)**

N#Cc1nonc1/N=N/[C@H]1CNC[C@H]2CCCS[C@@H]21: 0.024
N#Cc1nonc1/N=N/[C@H]1CNC[C@@H]2CCCS[C@H]21: 0.000
N#Cc1nonc1/N=N/[C@H]1CNC[C@@H]2CCCS[C@@H]21: 0.292